Calculated positions (Å), relaxed molecules. Atoms in the order of the SMILES, hydrogens last

| atom | x (Å) | y (Å) | z (Å) |
| --- | --- | --- | --- |
| C1 | 3.816 | 2.706 | -0.164 |
| O2 | 3.319 | 2.032 | 0.976 |
| C3 | 2.147 | 1.362 | 0.832 |
| C4 | 1.404 | 1.317 | -0.345 |
| C5 | 0.210 | 0.598 | -0.381 |
| C6 | -0.257 | -0.091 | 0.736 |
| C7 | -1.557 | -0.863 | 0.717 |
| C8 | -2.746 | 0.045 | 0.409 |
| O9 | -2.888 | 1.062 | 1.381 |
| C10 | -1.533 | -2.074 | -0.199 |
| O11 | -1.489 | -1.615 | -1.565 |
| C12 | -1.318 | -2.570 | -2.482 |
| F13 | -2.279 | -3.501 | -2.442 |
| F14 | -1.337 | -2.007 | -3.678 |
| F15 | -0.156 | -3.218 | -2.343 |
| C16 | 0.502 | -0.025 | 1.908 |
| C17 | 1.687 | 0.689 | 1.963 |
| H18 | 3.122 | 3.479 | -0.499 |
| H19 | 4.006 | 2.009 | -0.982 |
| H20 | 4.748 | 3.167 | 0.144 |
| H21 | 1.735 | 1.832 | -1.234 |
| H22 | -0.352 | 0.574 | -1.303 |
| H23 | -1.716 | -1.263 | 1.721 |
| H24 | -3.670 | -0.532 | 0.438 |
| H25 | -2.647 | 0.469 | -0.592 |
| H26 | -2.078 | 1.578 | 1.383 |
| H27 | -0.657 | -2.690 | -0.001 |
| H28 | -2.437 | -2.669 | -0.066 |
| H29 | 0.153 | -0.538 | 2.795 |
| H30 | 2.270 | 0.739 | 2.871 |

Bonds of each atom but hydrogen, with their lengths:
C1: O2 1.415, H18 1.092, H19 1.091, H20 1.084
O2: C1 1.415, C3 1.358
C3: O2 1.358, C4 1.393, C17 1.394
C4: C3 1.393, C5 1.394, H21 1.079
C5: C4 1.394, C6 1.393, H22 1.080
C6: C5 1.393, C7 1.512, C16 1.398
C7: C6 1.512, C8 1.527, C10 1.519, H23 1.092
C8: C7 1.527, O9 1.414, H24 1.090, H25 1.092
O9: C8 1.414, H26 0.960
C10: C7 1.519, O11 1.442, H27 1.089, H28 1.090
O11: C10 1.442, C12 1.335
C12: O11 1.335, F13 1.339, F14 1.322, F15 1.338
F13: C12 1.339
F14: C12 1.322
F15: C12 1.338
C16: C6 1.398, C17 1.385, H29 1.082
C17: C3 1.394, C16 1.385, H30 1.080

Aromatic bonds: C3:C4, C3:C17, C4:C5, C5:C6, C6:C16, C16:C17

SMILES: COc1ccc([C@@H](CO)COC(F)(F)F)cc1


| atom | x (Å) | y (Å) | z (Å) |
| --- | --- | --- | --- |
| N1 | -0.137 | -0.962 | -2.351 |
| N2 | -0.270 | -0.424 | -1.079 |
| C3 | 0.795 | -0.267 | -0.398 |
| C4 | 0.752 | 0.224 | 1.014 |
| C5 | -0.654 | 0.330 | 1.581 |
| O6 | -1.448 | 1.273 | 0.891 |
| H7 | -0.888 | -0.619 | -2.927 |
| H8 | 0.758 | -0.744 | -2.776 |
| H9 | 1.773 | -0.490 | -0.838 |
| H10 | 1.244 | 1.199 | 1.066 |
| H11 | 1.341 | -0.456 | 1.636 |
| H12 | -1.125 | -0.656 | 1.569 |
| H13 | -0.602 | 0.668 | 2.614 |
| H14 | -1.536 | 0.925 | -0.003 |

Bonds of each atom but hydrogen, with their lengths:
N1: N2 1.387, H7 1.007, H8 1.014
N2: N1 1.387, C3 1.274
C3: N2 1.274, C4 1.496, H9 1.095
C4: C3 1.496, C5 1.520, H10 1.093, H11 1.094
C5: C4 1.520, O6 1.413, H12 1.093, H13 1.088
O6: C5 1.413, H14 0.963

Double bond: N2=C3

SMILES: N/N=C/CCO